Reaction enthalpies from bond strengths, calculated (isolated molecules, 298.15 K, bond dissociation enthalpies in kJ/mol, machine-learned potential, ±2 kJ/mol):

CCc1ccc(N)o1 + chlorine, ClCl → hydrogen chloride, Cl + CCc1cc(Cl)c(N)o1: ΔH -115.0 kJ/mol
  broken: H-C in CCc1ccc(N)o1 503.4, Cl-Cl in chlorine, ClCl 242.0
  formed: H-Cl in hydrogen chloride, Cl 431.1, C-Cl in CCc1cc(Cl)c(N)o1 429.3